## Calculated reaction enthalpies from bond strengths (gas phase, 298.15 K, bond dissociation enthalpies in kcal/mol, ±0.5 kcal/mol)

CSc1cccnc1C(C)C + Cl -> CSc1cc(Cl)cnc1C(C)C + [H][H]: ΔH 15.6 kcal/mol
  broken: C-H in CSc1cccnc1C(C)C 113.1, Cl-H in Cl 103.0
  formed: C-Cl in CSc1cc(Cl)cnc1C(C)C 96.4, H-H in [H][H] 104.1